**Isomers, computed (gas phase, 298.15 K)**

C5H5N5O (±2 kJ/mol):

| isomer | ΔH relative to the lowest isomer listed (kJ/mol) |
| --- | --- |
| OCc1cnc2nn[nH]c2n1 | 0 |
| OCn1nnc2cnncc21 | 94 |
| ONc1ccnc2n[nH]nc12 | 108 |
| OCn1ncc2cnnnc21 | 112 |
| ONc1cnc2[nH]nnc2c1 | 116 |
| Cc1nc(/C=N/O)nn1C#N | 123 |
| C#Cn1nnc(NC(C)=O)n1 | 178 |
| CC(=O)NC#Cn1cnnn1 | 196 |
| NC#C/C(=N\O)n1cnnc1 | 266 |
| C#C/C(=N\O)c1nnn(C)n1 | 323 |

C10H18N2O (±2 kJ/mol):

| isomer | ΔH relative to the lowest isomer listed (kJ/mol) |
| --- | --- |
| CC(=O)N[C@H]1CCC[C@@H](C2CC2)N1 | 0 |
| CC(=O)NN1CCC(C2CC2)CC1 | 102 |
| C=C[C@H](CC(C)=O)N/C=C\N(C)C | 156 |

C11H21NO (±1 kJ/mol):

| isomer | ΔH relative to the lowest isomer listed (kJ/mol) |
| --- | --- |
| NC[C@H]1C[C@@H](C2CC2)CC[C@@H]1CO | 0 |
| NC[C@H]1C[C@H](C2CC2)CC[C@H]1CO | 6 |
| NC[C@H]1C[C@@H](C2CC2)CC[C@H]1CO | 9 |
| NC[C@H]1C[C@H](C2CC2)CC[C@@H]1CO | 20 |